## Electron affinities of radicals (calculated, isolated molecules, 298.15 K, ±0.6 kcal/mol)

{"radical": "CC(C)(C)c1cccc2c1[N]C=C2", "anion": "CC(C)(C)c1cccc2cc[n-]c12", "electron_affinity_kcal_per_mol": 58.0}
{"radical": "CC(C)C1=Cc2cccc(Br)c2[N]1", "anion": "CC(C)c1cc2cccc(Br)c2[n-]1", "electron_affinity_kcal_per_mol": 62.5}
{"radical": "CC(C)C1=Cc2cccc(C(=O)O)c2[N]1", "anion": "CC(C)c1cc2cccc(C(=O)O)c2[n-]1", "electron_affinity_kcal_per_mol": 80.3}
{"radical": "CC(C)c1cc2cccc(C([O])=O)c2[nH]1", "anion": "CC(C)c1cc2cccc(C(=O)[O-])c2[nH]1", "electron_affinity_kcal_per_mol": 88.9}